Heats of reaction (calculated, gas phase, 298.15 K, ±3 to 5 kJ/mol)

reaction: reaction enthalpy (kJ/mol), Gibbs energy of reaction (kJ/mol)
- O=C(O)C(=NC1(OC(F)(F)F)CCSCC1)c1ccncn1 + CO (methanol) ⇌ COC(=O)C(=NC1(OC(F)(F)F)CCSCC1)c1ccncn1 + O (water): -27.7, -22.2
- O=C(O)C(=NC1(OC(F)(F)F)CCSCC1)c1ccncn1 + CN (methylamine) ⇌ CNC(=O)C(=NC1(OC(F)(F)F)CCSCC1)c1ccncn1 + O (water): -42.7, -41.9
- O=C(O)C(=NC1(OC(F)(F)F)CCSCC1)c1ccncn1 + C (methane) ⇌ CC(=O)O (acetic acid) + FC(F)(F)OC1(N=Cc2ccncn2)CCSCC1: -16.2, -31.1
- O=C(O)C(=NC1(OC(F)(F)F)CCSCC1)c1ccncn1 + O[N+](=O)[O-] (nitric acid) ⇌ O=C(O)C(=NC1(OC(F)(F)F)CCSCC1)c1ncncc1[N+](=O)[O-] + O (water): -86.6, -80.5
- O=C(O)C(=NC1(OC(F)(F)F)CCSCC1)c1ccncn1 + ClCl (chlorine) ⇌ O=C(O)C(=NC1(OC(F)(F)F)CCSCC1)c1ccnc(Cl)n1 + Cl (hydrogen chloride): -118.2, -114.8
- O=C(O)C(=NC1(OC(F)(F)F)CCSCC1)c1ccncn1 + O[N+](=O)[O-] (nitric acid) ⇌ O=C(O)C(=NC1(OC(F)(F)F)CCSCC1)c1ccnc([N+](=O)[O-])n1 + O (water): -100.4, -93.6
- O=C(O)C(=NC1(OC(F)(F)F)CCSCC1)c1ccncn1 + [H][H] (hydrogen) ⇌ O=C(O)C(NC1(OC(F)(F)F)CCSCC1)c1ccncn1: -113.3, -77.5
- C#Cc1c[nH]c2cc(OC)ccc12 + ClCl (chlorine) ⇌ C#Cc1c[nH]c2cc(OC)cc(Cl)c12 + Cl (hydrogen chloride): -116.6, -114.2
- C#Cc1c[nH]c2cc(OC)ccc12 + ClCl (chlorine) ⇌ C#Cc1c[nH]c2c(Cl)c(OC)ccc12 + Cl (hydrogen chloride): -117.8, -116.1
- C#Cc1c[nH]c2cc(OC)ccc12 + O[N+](=O)[O-] (nitric acid) ⇌ C#Cc1c[nH]c2c([N+](=O)[O-])c(OC)ccc12 + O (water): -114.7, -107.4
- C#Cc1c[nH]c2cc(OC)ccc12 + ClCl (chlorine) ⇌ C#Cc1c[nH]c2cc(OCCl)ccc12 + Cl (hydrogen chloride): -127.5, -124.1
- C#Cc1c[nH]c2cc(OC)ccc12 + [H][H] (hydrogen) ⇌ C=Cc1c[nH]c2cc(OC)ccc12: -167.0, -130.2
- C#Cc1c[nH]c2cc(OC)ccc12 + O[N+](=O)[O-] (nitric acid) ⇌ C#Cc1c([N+](=O)[O-])[nH]c2cc(OC)ccc12 + O (water): -119.3, -113.0
- C#Cc1c[nH]c2cc(OC)ccc12 + C (methane) ⇌ C#C (acetylene) + COc1ccc2c(C)c[nH]c2c1: 39.3, 37.9
- N#CN1CCC(C=O)CC1 + OO (hydrogen peroxide) ⇌ N#CN1CCC(C(=O)O)CC1 + O (water): -370.8, -364.6
- N#CN1CCC(C=O)CC1 + CN (methylamine) ⇌ CN=CC1CCN(C#N)CC1 + O (water): -24.5, -18.4
- N#CN1CCC(C=O)CC1 + CO (methanol) ⇌ COC(O)C1CCN(C#N)CC1: -52.0, 2.1
- N#CN1CCC(C=O)CC1 + O (water) ⇌ N#CN1CCC(C(O)O)CC1: -34.6, 13.9
- N#CN1CCC(C=O)CC1 + ClCl (chlorine) ⇌ N#CN1CCC(C=O)C(Cl)C1 + Cl (hydrogen chloride): -120.0, -118.1
- N#CN1CCC(C=O)CC1 + [H][H] (hydrogen) ⇌ N#CN1CCC(CO)CC1: -75.6, -39.2
- N#CN1CCC(C=O)CC1 + C#N (hydrogen cyanide) ⇌ N#CC(O)C1CCN(C#N)CC1: -58.5, -12.0
- N#CN1CCC(C=O)CC1 + C (methane) ⇌ C=O (formaldehyde) + CC1CCN(C#N)CC1: 37.1, 33.0